Calculated reaction energies (isolated molecules, 298.15 K, from a machine-learned potential, ±3 kJ/mol)

reaction,type,reaction enthalpy (kJ/mol),Gibbs energy of reaction (kJ/mol)
CN(CCl)c1cccc(OCC(C)(C)C)c1 + Cl (hydrogen chloride) = CN(C)c1cccc(OCC(C)(C)C)c1 + ClCl (chlorine),reverse of the chlorination of a saturated carbon,139,136
CN(C)c1cccc(OCC(C)(C)C)c1Cl + Cl (hydrogen chloride) = CN(C)c1cccc(OCC(C)(C)C)c1 + ClCl (chlorine),reverse of the chlorination of the aromatic ring,109,103
CN(C)c1cc(Cl)nc(S(C)(=O)=O)n1 + Cl (hydrogen chloride) = CN(C)c1ccnc(S(C)(=O)=O)n1 + ClCl (chlorine),reverse of the chlorination of the aromatic ring,127,125
CN(CCl)c1ccnc(S(C)(=O)=O)n1 + Cl (hydrogen chloride) = CN(C)c1ccnc(S(C)(=O)=O)n1 + ClCl (chlorine),reverse of the chlorination of a saturated carbon,127,120
CC (ethane) + CN(C=O)Cc1ccco1 = CC(=O)N(C)Cc1ccco1 + C (methane),reverse of the exchange of groups with methane,-28,-25
CC(=O)N(C)Cc1cc(Cl)co1 + Cl (hydrogen chloride) = CC(=O)N(C)Cc1ccco1 + ClCl (chlorine),reverse of the chlorination of the aromatic ring,109,107
FC(F)(Cl)C1CCC2NCCCC21 + Cl (hydrogen chloride) = FC(F)C1CCC2NCCCC21 + ClCl (chlorine),reverse of the chlorination of a saturated carbon,127,121
CC1CCC2NCCCC12 + FCF = FC(F)C1CCC2NCCCC21 + C (methane),reverse of the exchange of groups with methane,-41,-33
CC(=O)COC(C)=O + CC(C)(C)CN = CC(=O)COC(=O)C(N)C(C)(C)C + C (methane),reverse of the exchange of groups with methane,-17,-1
CC(=O)CO + CC(C)(C)C(N)C(=O)O = CC(=O)COC(=O)C(N)C(C)(C)C + O (water),reverse of the hydrolysis of the C(=O)-O bond,-6,3
CC(C)C (isobutane) + CC1CCSC1 = CC(C)(C)C1CCSC1 + C (methane),reverse of the exchange of groups with methane,-13,-4
CC(C)(C)C1CCS(=O)C1 + O (water) = CC(C)(C)C1CCSC1 + OO (hydrogen peroxide),reverse of the oxidation of the sulfur atom with hydrogen peroxide,218,211
ONC1CSC(F)(Cl)S1 + Cl (hydrogen chloride) = ONC1CSC(F)S1 + ClCl (chlorine),reverse of the chlorination of a saturated carbon,98,96
O=S1CC(NO)SC1F + O (water) = ONC1CSC(F)S1 + OO (hydrogen peroxide),reverse of the oxidation of the sulfur atom with hydrogen peroxide,196,191